Bond strengths, calculated (isolated molecules, 298.15 K, from a machine-learned potential, ±2 kJ/mol):

O=C(O)CC(=O)OCBr

| bond | radicals formed | bond dissociation enthalpy (kJ/mol) |
| --- | --- | --- |
| O-H | [O]C(=O)CC(=O)OCBr + hydrogen atom ([H]) | 465.0 |
| C-O | O=[C]CC(=O)OCBr + hydroxyl radical ([OH]) | 457.8 |
| C-H | O=C(O)CC(=O)O[CH]Br + hydrogen atom ([H]) | 418.1 |
| C-O | O=[C]CC(=O)O + [O]CBr | 404.0 |
| C-H | O=C(O)[CH]C(=O)OCBr + hydrogen atom ([H]) | 392.1 |
| C-O | [O]C(=O)CC(=O)O + [CH2]Br | 368.7 |
| C-C | [CH2]C(=O)O + O=[C]OCBr | 367.6 |
| C-C | O=[C]O + [CH2]C(=O)OCBr | 359.0 |
| C-Br | [CH2]OC(=O)CC(=O)O + bromine atom ([Br]) | 285.6 |

O=C(O)CC(=O)OCC(F)(F)F

| bond | radicals formed | bond dissociation enthalpy (kJ/mol) |
| --- | --- | --- |
| C-F | O=C(O)CC(=O)OC[C](F)F + fluorine atom ([F]) | 530.5 |
| O-H | [O]C(=O)CC(=O)OCC(F)(F)F + hydrogen atom ([H]) | 465.9 |
| C-O | O=[C]CC(=O)OCC(F)(F)F + hydroxyl radical ([OH]) | 458.2 |
| C-H | O=C(O)CC(=O)O[CH]C(F)(F)F + hydrogen atom ([H]) | 420.5 |
| C-O | O=[C]CC(=O)O + [O]CC(F)(F)F | 418.3 |
| C-C | [CH2]OC(=O)CC(=O)O + F[C](F)F | 404.1 |
| C-H | O=C(O)[CH]C(=O)OCC(F)(F)F + hydrogen atom ([H]) | 394.4 |
| C-O | [O]C(=O)CC(=O)O + [CH2]C(F)(F)F | 373.4 |
| C-C | [CH2]C(=O)O + O=[C]OCC(F)(F)F | 369.6 |
| C-C | O=[C]O + [CH2]C(=O)OCC(F)(F)F | 360.7 |

O=C(O)CC(=O)OCC1CC1

| bond | radicals formed | bond dissociation enthalpy (kJ/mol) |
| --- | --- | --- |
| O-H | [O]C(=O)CC(=O)OCC1CC1 + hydrogen atom ([H]) | 464.2 |
| C-O | O=[C]CC(=O)OCC1CC1 + hydroxyl radical ([OH]) | 459.1 |
| C-H | O=C(O)CC(=O)OCC1[CH]C1 + hydrogen atom ([H]) | 456.6 |
| C-H | O=C(O)CC(=O)OC[C]1CC1 + hydrogen atom ([H]) | 450.7 |
| C-O | O=[C]CC(=O)O + [O]CC1CC1 | 423.3 |
| C-C | [CH2]OC(=O)CC(=O)O + [CH]1CC1 | 419.7 |
| C-H | O=C(O)CC(=O)O[CH]C1CC1 + hydrogen atom ([H]) | 407.1 |
| C-H | O=C(O)[CH]C(=O)OCC1CC1 + hydrogen atom ([H]) | 389.6 |
| C-O | [O]C(=O)CC(=O)O + [CH2]C1CC1 | 375.3 |
| C-C | [CH2]C(=O)O + O=[C]OCC1CC1 | 365.8 |
| C-C | O=[C]O + [CH2]C(=O)OCC1CC1 | 365.0 |

O=C(O)CC(=O)OCCc1ccccc1

| bond | radicals formed | bond dissociation enthalpy (kJ/mol) |
| --- | --- | --- |
| C-H | O=C(O)CC(=O)OCCc1c[c]ccc1 + hydrogen atom ([H]) | 474.7 |
| C-H | O=C(O)CC(=O)OCCc1cc[c]cc1 + hydrogen atom ([H]) | 472.5 |
| C-H | O=C(O)CC(=O)OCCc1[c]cccc1 + hydrogen atom ([H]) | 470.9 |
| O-H | [O]C(=O)CC(=O)OCCc1ccccc1 + hydrogen atom ([H]) | 467.2 |
| C-O | O=[C]CC(=O)OCCc1ccccc1 + hydroxyl radical ([OH]) | 462.3 |
| C-C | [CH2]COC(=O)CC(=O)O + phenyl radical ([c]1ccccc1) | 439.3 |
| C-O | O=[C]CC(=O)O + [O]CCc1ccccc1 | 428.4 |
| C-H | O=C(O)CC(=O)O[CH]Cc1ccccc1 + hydrogen atom ([H]) | 413.9 |
| C-H | O=C(O)[CH]C(=O)OCCc1ccccc1 + hydrogen atom ([H]) | 393.8 |
| C-O | [O]C(=O)CC(=O)O + [CH2]Cc1ccccc1 | 392.5 |
| C-H | O=C(O)CC(=O)OC[CH]c1ccccc1 + hydrogen atom ([H]) | 383.1 |
| C-C | [CH2]C(=O)O + O=[C]OCCc1ccccc1 | 370.7 |
| C-C | O=[C]O + [CH2]C(=O)OCCc1ccccc1 | 368.0 |
| C-C | [CH2]OC(=O)CC(=O)O + benzyl radical ([CH2]c1ccccc1) | 335.3 |

O=C(O)CC(=O)OCS

| bond | radicals formed | bond dissociation enthalpy (kJ/mol) |
| --- | --- | --- |
| O-H | [O]C(=O)CC(=O)OCS + hydrogen atom ([H]) | 463.7 |
| C-O | O=[C]CC(=O)OCS + hydroxyl radical ([OH]) | 457.1 |
| C-O | O=[C]CC(=O)O + [O]CS | 417.1 |
| C-H | O=C(O)CC(=O)O[CH]S + hydrogen atom ([H]) | 406.8 |
| C-H | O=C(O)[CH]C(=O)OCS + hydrogen atom ([H]) | 389.9 |
| S-H | O=C(O)CC(=O)OC[S] + hydrogen atom ([H]) | 367.6 |
| C-C | [CH2]C(=O)O + O=[C]OCS | 366.6 |
| C-C | O=[C]O + [CH2]C(=O)OCS | 359.9 |
| C-O | [O]C(=O)CC(=O)O + [CH2]S | 354.8 |
| C-S | [CH2]OC(=O)CC(=O)O + sulfanyl radical ([SH]) | 313.5 |

O=C(O)CCC(=O)OC[N+](=O)[O-]

| bond | radicals formed | bond dissociation enthalpy (kJ/mol) |
| --- | --- | --- |
| O-H | [O]C(=O)CCC(=O)OC[N+](=O)[O-] + hydrogen atom ([H]) | 465.2 |
| C-O | O=[C]CCC(=O)OC[N+](=O)[O-] + hydroxyl radical ([OH]) | 462.7 |
| C-O | O=[C]CCC(=O)O + [O]C[N+](=O)[O-] | 421.0 |
| C-H | O=C(O)CCC(=O)O[CH][N+](=O)[O-] + hydrogen atom ([H]) | 418.0 |
| C-C | [CH2]CC(=O)O + O=[C]OC[N+](=O)[O-] | 413.2 |
| C-H | O=C(O)[CH]CC(=O)OC[N+](=O)[O-] + hydrogen atom ([H]) | 404.2 |
| C-H | O=C(O)C[CH]C(=O)OC[N+](=O)[O-] + hydrogen atom ([H]) | 402.1 |
| C-C | O=[C]O + [CH2]CC(=O)OC[N+](=O)[O-] | 394.3 |
| C-O | [O]C(=O)CCC(=O)O + [CH2][N+](=O)[O-] | 373.1 |
| C-C | [CH2]C(=O)O + [CH2]C(=O)OC[N+](=O)[O-] | 351.6 |
| C-N | [CH2]OC(=O)CCC(=O)O + O=[N+][O-] | 248.8 |